Calculated positions (bohr), relaxed molecules. Atoms in the order of the SMILES, hydrogens last

18
C6H11Cl
C -3.405 1.058 3.158
C -2.177 -1.215 1.871
C -2.070 -0.868 -0.934
C -0.022 -0.827 -2.408
C 2.669 -1.141 -1.589
C 4.198 1.272 -1.870
Cl 3.135 3.655 0.281
H -5.291 1.394 2.403
H -2.282 2.753 2.846
H -3.578 0.752 5.187
H -0.298 -1.516 2.652
H -3.283 -2.908 2.290
H -3.885 -0.575 -1.843
H -0.293 -0.493 -4.413
H 3.581 -2.567 -2.779
H 2.803 -1.799 0.354
H 4.020 2.068 -3.754
H 6.181 0.960 -1.448

Bonds of each atom but hydrogen, with their lengths:
C1: C2 2.886, H8 2.059, H9 2.057, H10 2.059
C2: C1 2.886, C3 2.828, H11 2.057, H12 2.065
C3: C2 2.828, C4 2.524, H13 2.051
C4: C3 2.524, C5 2.830, H14 2.051
C5: C4 2.830, C6 2.870, H15 2.069, H16 2.056
C6: C5 2.870, Cl7 3.382, H17 2.053, H18 2.051
Cl7: C6 3.382

Double bond: C3=C4

C3=C4 Z: C2 and C5 on the same side

SMILES: CC/C=C\CCCl


25
C11H11F3
F -3.456 6.355 0.541
C -4.461 4.134 1.244
F -6.550 3.810 -0.148
F -5.207 4.392 3.652
C -2.642 2.021 0.903
C -2.886 -0.309 2.507
C -0.735 1.487 2.930
C 1.977 0.832 2.266
C 2.275 -0.753 -0.072
C 2.611 0.378 -2.430
C 2.835 -1.078 -4.605
C 2.720 -3.699 -4.452
C 2.397 -4.851 -2.113
C 2.178 -3.385 0.058
H -2.075 1.771 -1.042
H -2.503 -2.080 1.570
H -4.376 -0.343 3.899
H -0.917 2.652 4.601
H 3.029 2.591 2.032
H 2.809 -0.160 3.873
H 2.713 2.417 -2.556
H 3.101 -0.167 -6.414
H 2.896 -4.833 -6.141
H 2.322 -6.888 -1.976
H 1.943 -4.291 1.877

Bonds of each atom but hydrogen, with their lengths:
F1: C2 2.537
C2: F1 2.537, F3 2.531, F4 2.534, C5 2.809
F3: C2 2.531
F4: C2 2.534
C5: C2 2.809, C6 2.839, C7 2.834, H15 2.041
C6: C5 2.839, C7 2.834, H16 2.040, H17 2.039
C7: C5 2.834, C6 2.834, C8 2.868, H18 2.045
C8: C7 2.868, C9 2.840, H19 2.063, H20 2.064
C9: C8 2.840, C10 2.637, C14 2.637
C10: C9 2.637, C11 2.627, H21 2.045
C11: C10 2.627, C12 2.628, H22 2.043
C12: C11 2.628, C13 2.627, H23 2.042
C13: C12 2.627, C14 2.629, H24 2.043
C14: C9 2.637, C13 2.629, H25 2.046

Aromatic bonds: C9:C10, C9:C14, C10:C11, C11:C12, C12:C13, C13:C14

SMILES: FC(F)(F)[C@@H]1C[C@H]1Cc1ccccc1


19
C5H11NO2
C -3.112 1.674 -3.929
C -2.772 3.127 -1.470
C -0.283 2.574 -0.191
O -0.273 -0.063 0.485
C 1.844 -0.879 1.610
O 3.643 0.442 2.055
C 1.656 -3.668 2.240
N 3.858 -4.736 3.453
H -1.576 2.091 -5.240
H -3.122 -0.352 -3.588
H -4.882 2.180 -4.845
H -2.843 5.156 -1.832
H -4.308 2.694 -0.164
H 1.313 2.938 -1.440
H -0.025 3.690 1.519
H 0.000 -3.927 3.438
H 1.258 -4.680 0.491
H 4.235 -3.776 5.062
H 5.391 -4.477 2.341

Bonds of each atom but hydrogen, with their lengths:
C1: C2 2.876, H9 2.062, H10 2.055, H11 2.056
C2: C1 2.876, C3 2.853, H12 2.062, H13 2.062
C3: C2 2.853, O4 2.722, H14 2.059, H15 2.058
O4: C3 2.722, C5 2.532
C5: O4 2.532, O6 2.276, C7 2.865
O6: C5 2.276
C7: C5 2.865, N8 2.731, H16 2.060, H17 2.060
N8: C7 2.731, H18 1.911, H19 1.911

Double bond: C5=O6

SMILES: CCCOC(=O)CN


21
C8H12O
C 0.023 1.088 5.310
C -2.123 0.088 3.658
C -2.253 1.470 1.239
C -3.373 2.869 -0.432
C -0.684 2.148 -1.024
C -0.061 0.178 -2.988
C 2.042 -1.604 -2.200
C 3.085 -3.298 -4.238
O 2.835 -1.679 -0.053
H 0.150 0.009 7.057
H 1.810 0.926 4.307
H -0.289 3.063 5.794
H -1.775 -1.902 3.245
H -3.933 0.221 4.635
H -5.007 3.892 -1.067
H 0.792 3.562 -0.785
H 0.459 1.033 -4.799
H -1.723 -0.993 -3.373
H 4.138 -2.156 -5.594
H 1.556 -4.210 -5.273
H 4.330 -4.707 -3.417

Bonds of each atom but hydrogen, with their lengths:
C1: C2 2.887, H10 2.057, H11 2.056, H12 2.057
C2: C1 2.887, C3 2.789, H13 2.062, H14 2.061
C3: C2 2.789, C4 2.450, C5 2.836
C4: C3 2.450, C5 2.846, H15 2.030
C5: C3 2.836, C4 2.846, C6 2.851, H16 2.058
C6: C5 2.851, C7 2.867, H17 2.069, H18 2.069
C7: C6 2.867, C8 2.848, O9 2.290
C8: C7 2.848, H19 2.062, H20 2.059, H21 2.052
O9: C7 2.290

Double bonds: C3=C4, C7=O9

SMILES: CCC1=C[C@@H]1CC(C)=O


23
C7H12O3S
C 2.192 5.939 3.532
C 1.563 3.467 2.276
O 3.116 2.258 1.111
C -1.175 2.596 2.511
C -1.510 -0.139 1.920
C -2.140 -0.986 -0.366
C -2.170 -3.702 -1.057
O -3.655 -4.148 -3.175
S 1.060 -4.875 -1.841
C 2.024 -2.348 -3.882
O 0.441 -7.053 -3.532
H 0.782 7.365 3.061
H 2.140 5.686 5.577
H 4.060 6.566 2.965
H -1.862 3.069 4.397
H -2.258 3.759 1.189
H -1.083 -1.481 3.410
H -2.541 0.316 -1.896
H -2.706 -4.897 0.546
H -2.977 -5.689 -3.928
H 3.726 -3.015 -4.816
H 2.437 -0.686 -2.741
H 0.539 -2.003 -5.263

Bonds of each atom but hydrogen, with their lengths:
C1: C2 2.843, H12 2.060, H13 2.061, H14 2.050
C2: C1 2.843, O3 2.287, C4 2.883
O3: C2 2.287
C4: C2 2.883, C5 2.818, H15 2.062, H16 2.067
C5: C4 2.818, C6 2.518, H17 2.050
C6: C5 2.518, C7 2.803, H18 2.049
C7: C6 2.803, O8 2.625, S9 3.525, H19 2.070
O8: C7 2.625, H20 1.844
S9: C7 3.525, C10 3.388, O11 2.826
C10: S9 3.388, H21 2.053, H22 2.058, H23 2.057
O11: S9 2.826

Double bonds: C2=O3, C5=C6, S9=O11

C7 [C@@H]: H19, O8, S9 clockwise seen from C6
C5=C6 E: C4 and C7 on opposite sides

SMILES: CC(=O)C/C=C/[C@@H](O)[S@](C)=O


18
C6H11P
C -4.629 -0.189 2.899
C -2.986 -2.259 1.860
C -0.547 -2.052 1.511
C 1.873 -1.819 1.048
P 3.179 -0.849 -1.985
C 4.604 2.172 -1.017
C 0.323 0.338 -3.540
H -6.087 0.328 1.539
H -3.514 1.483 3.330
H -5.581 -0.803 4.621
H -3.886 -4.038 1.383
H 3.235 -2.346 2.491
H 3.234 3.400 -0.090
H 6.165 1.808 0.275
H 5.363 3.121 -2.678
H -0.910 -1.236 -4.025
H 0.876 1.287 -5.282
H -0.712 1.654 -2.338

Bonds of each atom but hydrogen, with their lengths:
C1: C2 2.840, H8 2.060, H9 2.055, H10 2.061
C2: C1 2.840, C3 2.473, H11 2.050
C3: C2 2.473, C4 2.475
C4: C3 2.475, P5 3.442, H12 2.053
P5: C4 3.442, C6 3.478, C7 3.462
C6: P5 3.478, H13 2.060, H14 2.059, H15 2.058
C7: P5 3.462, H16 2.057, H17 2.059, H18 2.061

Double bonds: C2=C3, C3=C4

SMILES: CC=C=CP(C)C